Distorted molecules: computed positions (Å) and forces (eV/Å, ±0.009); atoms in the order of the SMILES, hydrogens last

C=C/C=C/OC(F)(F)F

Energy above the relaxed shape: 7.631 eV

atom x y z Fx Fy Fz
C1 2.915 1.028 -0.737 -2.880 7.490 2.377
C2 1.846 0.335 -0.449 9.451 -9.202 -4.057
C3 0.639 0.447 -0.182 -16.727 5.485 6.499
C4 -0.662 -0.334 0.111 6.367 1.203 -1.787
O5 -2.006 0.152 0.647 14.402 9.456 -2.850
C6 -2.741 -0.710 0.623 -9.259 -13.896 3.658
F7 -2.333 -1.838 1.650 -0.570 2.192 -0.961
F8 -2.841 -1.587 -0.397 -0.746 1.840 -0.485
F9 -3.880 -0.244 1.114 -0.963 -0.979 -0.847
H10 2.771 2.250 -0.500 0.687 -3.123 -0.803
H11 3.760 0.752 -1.180 3.195 -1.422 -1.363
H12 2.251 -0.969 -0.763 -1.573 3.124 0.918
H13 0.311 1.583 0.212 1.138 -2.193 -1.227
H14 -0.317 -1.339 -0.244 -2.521 0.024 0.929

O=C(O)/C=N\CBr

Energy above the relaxed shape: 0.712 eV

atom x y z Fx Fy Fz
O1 -0.614 0.098 -1.507 3.679 -0.859 -0.178
C2 0.612 -0.105 -1.241 -6.950 1.669 4.767
O3 1.574 -0.203 -2.021 2.539 -0.466 -3.194
C4 1.024 -0.101 0.239 -0.119 -0.528 -0.165
N5 0.258 -0.038 1.266 1.740 -0.115 -0.756
C6 -1.117 0.080 1.191 -2.544 2.840 -0.951
Br7 -1.980 0.163 2.964 0.270 -0.065 0.099
H8 1.175 -0.151 -2.902 0.360 -0.019 -0.413
H9 2.100 -0.220 0.388 -0.238 0.129 0.213
H10 -1.486 1.112 0.707 1.028 -2.372 0.895
H11 -1.664 -0.721 0.718 0.235 -0.214 -0.316

C/N=C(\Cc1ccncc1)OC(F)(F)F

Energy above the relaxed shape: 0.154 eV

atom x y z Fx Fy Fz
C1 2.268 -0.838 -0.414 0.002 0.021 -0.023
N2 1.241 -0.793 -1.435 0.001 -0.009 0.002
C3 0.370 0.105 -1.398 -0.009 0.020 0.014
C4 0.172 1.235 -0.423 -0.024 -0.007 -0.010
C5 -0.354 0.762 0.911 0.014 0.018 0.066
C6 0.060 1.368 2.092 0.014 0.020 0.023
C7 -0.460 0.921 3.302 -0.005 -0.019 -0.052
N8 -1.344 -0.073 3.407 -0.010 -0.004 0.039
C9 -1.735 -0.649 2.268 0.065 0.080 0.033
C10 -1.276 -0.275 1.011 1.237 1.787 3.025
O11 -0.646 0.146 -2.347 0.024 -0.006 0.002
C12 -0.722 -0.832 -3.293 -0.043 0.005 0.004
F13 -0.903 -2.033 -2.765 0.000 -0.013 0.002
F14 0.336 -0.867 -4.083 0.025 0.004 -0.017
F15 -1.783 -0.545 -4.035 0.009 0.000 0.010
H16 3.237 -0.906 -0.903 -0.006 -0.001 0.003
H17 2.270 0.013 0.269 0.003 0.000 0.003
H18 2.130 -1.746 0.171 -0.005 -0.018 0.010
H19 -0.527 1.945 -0.864 0.009 -0.004 0.006
H20 1.118 1.755 -0.278 -0.001 -0.001 -0.003
H21 0.780 2.175 2.078 -0.004 -0.005 0.004
H22 -0.145 1.379 4.230 0.000 0.006 0.012
H23 -2.452 -1.454 2.365 -0.015 -0.018 0.001
H24 -1.607 -0.752 0.202 -1.280 -1.855 -3.154

CC(C)(C)[C@@H]1CC[C@@H]1c1ccc(F)cc1

Energy above the relaxed shape: 2.034 eV

atom x y z Fx Fy Fz
C1 0.863 -0.715 1.424 0.002 -3.053 3.511
C2 0.994 0.692 1.218 -1.727 3.755 0.821
C3 1.145 1.426 2.568 -0.795 0.750 1.665
C4 2.174 1.046 0.451 3.086 -1.112 -4.221
C5 -0.237 1.364 0.535 0.442 1.005 -0.558
C6 -1.694 1.258 1.094 1.635 -3.097 -0.913
C7 -2.171 1.369 -0.351 -0.417 1.446 -0.410
C8 -0.776 0.992 -0.959 -1.086 1.369 2.791
C9 -0.677 -0.406 -1.283 4.726 -0.119 -5.005
C10 0.358 -0.761 -2.300 -0.760 3.357 1.942
C11 0.529 -2.033 -2.722 4.529 0.842 -3.049
C12 -0.200 -3.002 -2.239 -4.653 -1.730 2.761
F13 0.002 -4.224 -2.724 -0.170 -0.746 0.215
C14 -1.307 -2.720 -1.316 3.198 -2.342 -2.494
C15 -1.428 -1.430 -0.916 -4.264 -0.414 3.187
H16 -0.035 -1.048 2.015 0.522 0.693 -0.524
H17 1.707 -1.082 2.085 -0.605 0.263 -0.883
H18 0.835 -1.287 0.555 0.228 -0.895 -1.558
H19 2.025 1.059 3.144 -0.506 0.137 -0.491
H20 0.236 1.222 3.211 0.898 0.163 -0.564
H21 1.230 2.573 2.539 -0.073 -1.685 -0.449
H22 3.134 0.701 0.852 -0.301 -0.073 0.611
H23 2.361 2.107 0.228 -0.600 -0.210 0.174
H24 2.226 0.472 -0.597 -0.486 1.296 1.872
H25 0.065 2.425 0.445 -0.350 -0.250 0.131
H26 -1.776 0.208 1.503 -0.252 0.935 -0.459
H27 -2.068 1.899 1.832 -0.310 1.230 0.859
H28 -2.371 2.460 -0.516 0.017 -0.960 -0.226
H29 -3.028 0.778 -0.678 0.039 0.137 0.014
H30 -0.430 1.642 -1.762 0.107 -0.179 0.184
H31 1.037 0.066 -2.656 -0.899 -1.035 0.308
H32 1.383 -2.355 -3.449 -1.681 0.902 1.262
H33 -1.871 -3.581 -1.002 -0.418 0.222 0.262
H34 -2.274 -1.176 -0.208 0.923 -0.601 -0.762